# Conformers, calculated (isolated molecules, atoms numbered as in the SMILES, hydrogens last, from a machine-learned potential, ±0.4 kJ/mol)

## C1CCN(CCN2CC[C@H]3CCCN[C@@]34NCCC[C@@H]24)CC1

| conformer | shape | relative energy (kJ/mol) |
| --- | --- | --- |
| 1 | C3-N4-C5-C6 -58°; N4-C5-C6-N7 -44°; C5-C6-N7-C8 174° | 0.00 |
| 2 | C3-N4-C5-C6 -156°; N4-C5-C6-N7 78°; C5-C6-N7-C8 151° | 0.36 |
| 3 | C3-N4-C5-C6 -159°; N4-C5-C6-N7 -172°; C5-C6-N7-C8 80° | 3.05 |
| 4 | C3-N4-C5-C6 -74°; N4-C5-C6-N7 -170°; C5-C6-N7-C8 172° | 3.17 |
| 5 | C3-N4-C5-C6 58°; N4-C5-C6-N7 178°; C5-C6-N7-C8 169° | 8.13 |

## O=C[C@H]1CCCC[C@H](CCO)[C@H](/C=C(/F)c2nn[nH]n2)C1

| conformer | shape | relative energy (kJ/mol) |
| --- | --- | --- |
| 1 | O1-C2-C3-C4 -8°; C7-C8-C9-C10 73°; C8-C9-C10-O11 -175°; C9-C10-O11-H37 -60°; C8-C12-C13-C14 138° | 0.00 |
| 2 | O1-C2-C3-C4 -127°; C7-C8-C9-C10 165°; C8-C9-C10-O11 -167°; C9-C10-O11-H37 -176°; C8-C12-C13-C14 82° | 1.50 |
| 3 | O1-C2-C3-C4 3°; C7-C8-C9-C10 174°; C8-C9-C10-O11 -170°; C9-C10-O11-H37 -177°; C8-C12-C13-C14 135° | 1.67 |
| 4 | O1-C2-C3-C4 -126°; C7-C8-C9-C10 60°; C8-C9-C10-O11 -80°; C9-C10-O11-H37 -176°; C8-C12-C13-C14 91° | 5.53 |
| 5 | O1-C2-C3-C4 -128°; C7-C8-C9-C10 69°; C8-C9-C10-O11 64°; C9-C10-O11-H37 -72°; C8-C12-C13-C14 140° | 9.32 |

## O=C[C@H]1CCCC[C@H](CCO)[C@@H](/C=C(\F)c2nn[nH]n2)C1

| conformer | shape | relative energy (kJ/mol) |
| --- | --- | --- |
| 1 | O1-C2-C3-C4 -122°; C7-C8-C9-C10 61°; C8-C9-C10-O11 60°; C9-C10-O11-H37 -68°; C8-C12-C13-C14 -121° | 0.00 |
| 2 | O1-C2-C3-C4 -125°; C7-C8-C9-C10 -76°; C8-C9-C10-O11 60°; C9-C10-O11-H37 178°; C8-C12-C13-C14 -126° | 1.85 |
| 3 | O1-C2-C3-C4 0°; C7-C8-C9-C10 -54°; C8-C9-C10-O11 -64°; C9-C10-O11-H37 -172°; C8-C12-C13-C14 -136° | 2.04 |
| 4 | O1-C2-C3-C4 -122°; C7-C8-C9-C10 80°; C8-C9-C10-O11 63°; C9-C10-O11-H37 61°; C8-C12-C13-C14 -114° | 4.65 |
| 5 | O1-C2-C3-C4 113°; C7-C8-C9-C10 71°; C8-C9-C10-O11 59°; C9-C10-O11-H37 62°; C8-C12-C13-C14 -112° | 5.46 |